Isomers, calculated (isolated molecules, 298.15 K)

C5H11O5P (±0.5 kcal/mol):

isomer: relative enthalpy (kcal/mol)
C[C@H]1CO[C@H](OP(=O)(O)O)C1: 0.0
CO[P@](C)(=O)OCOC(C)=O: 23.2
COC(=O)CP(=O)(OC)OC: 33.3

C5H10N2O2 (±0.19 kcal/mol):

CCC/C(=N\O)C(N)=O: 0.0
CCC/C(=N/O)C(N)=O: 3.6

C5H8N2O3 (±0.5 kcal/mol):

C=C[C@H](NC(N)=O)C(=O)O: 0.0
C=CNC(=O)NCC(=O)O: 1.5
CC(=O)NC/N=C/C(=O)O: 9.5
N#C[C@](N)(CO)CC(=O)O: 12.0
NC(=O)/C=N/C(=O)CCO: 17.3
COCN[C@H](C#N)C(=O)O: 33.1
NC(=O)[C@H]1CC[C@@H]1[N+](=O)[O-]: 77.2
C=CCNC(=O)C[N+](=O)[O-]: 86.2
O=C1CCCCN1[N+](=O)[O-]: 88.8
O=C[C@]1([N+](=O)[O-])CCNC1: 91.6
CC(=O)C/C=N/C[N+](=O)[O-]: 94.2
C=C[C@H](O)N/C=C\[N+](=O)[O-]: 102.8

C3H7ClO (±0.2 kcal/mol):

C[C@H](Cl)CO: 0.0
OCCCCl: 3.6
CO[C@H](C)Cl: 6.9
CCOCCl: 9.4
COCCCl: 14.5

C10H19FNO2PS2Si (±0.3 kcal/mol):

C[C@H]([P@@](C)C[Si](C)(C)C)S(=O)(=O)c1ncsc1F: 0.0
C[C@H]([P@](C)C[Si](C)(C)C)S(=O)(=O)c1ncsc1F: 0.1

C8H12O2S (±0.2 kcal/mol):

C/C=C/C=C/C=C/S(C)(=O)=O: 0.0
C/C=C/C=C\C=C\S(C)(=O)=O: 1.4
C/C=C/C=C/C=C\S(C)(=O)=O: 2.2
C/C=C/C=C\C=C/S(C)(=O)=O: 4.2

C8H9NSi (±0.5 kcal/mol):

[SiH3]c1c[nH]c2ccccc12: 0.0
C[SiH2]c1ccc(C#N)cc1: 1.4
CC#Cc1cccnc1[SiH3]: 46.0

C11H14O (±0.2 kcal/mol):

C/C=C/[C@H](O)Cc1ccccc1: 0.0
C/C=C\[C@H](O)Cc1ccccc1: 0.7